## Reaction enthalpies from bond strengths (computed, isolated molecules, 298.15 K, bond dissociation enthalpies in kJ/mol, ±2 kJ/mol)

CC(=O)NC1CCN(c2ccccc2)CC1 + hydrogen, [H][H] -> O=CNC1CCN(c2ccccc2)CC1 + methane, C
Broken: C-C in CC(=O)NC1CCN(c2ccccc2)CC1 369.0, H-H in hydrogen, [H][H] 435.4
Formed: C-H in O=CNC1CCN(c2ccccc2)CC1 389.3, C-H in methane, C 438.0
ΔH = 804.4 - 827.3 = -22.9 kJ/mol

CC(=O)NN1CCC(Br)CC1 + hydrogen, [H][H] -> NN1CCC(Br)CC1 + acetaldehyde, CC=O
Broken: N-C in CC(=O)NN1CCC(Br)CC1 318.3, H-H in hydrogen, [H][H] 435.4
Formed: N-H in NN1CCC(Br)CC1 341.6, C-H in acetaldehyde, CC=O 372.9
ΔH = 753.7 - 714.5 = 39.2 kJ/mol

CC(=O)NN1CCC(C#N)CC1 + hydrogen chloride, Cl -> chloromethane, CCl + N#CC1CCN(NC=O)CC1
Broken: C-C in CC(=O)NN1CCC(C#N)CC1 365.8, Cl-H in hydrogen chloride, Cl 431.1
Formed: C-Cl in chloromethane, CCl 349.7, C-H in N#CC1CCN(NC=O)CC1 389.4
ΔH = 796.9 - 739.1 = 57.8 kJ/mol

CC(=O)NN1CCC(C(C)=O)CC1 + water, O -> CC(=O)NN1CCC(C(=O)O)CC1 + methane, C
Broken: C-C in CC(=O)NN1CCC(C(C)=O)CC1 353.5, O-H in water, O 496.4
Formed: C-O in CC(=O)NN1CCC(C(=O)O)CC1 458.5, C-H in methane, C 438.0
ΔH = 849.9 - 896.5 = -46.6 kJ/mol

CC(=O)NN1CCC(CO)CC1 + methane, C -> ethane, CC + O=CNN1CCC(CO)CC1
Broken: C-C in CC(=O)NN1CCC(CO)CC1 374.6, C-H in methane, C 438.0
Formed: C-C in ethane, CC 376.5, C-H in O=CNN1CCC(CO)CC1 408.4
ΔH = 812.6 - 784.9 = 27.7 kJ/mol

CC(=O)NN1CCC(N)CC1 + methane, C -> CC(=O)NN1CCC(C)CC1 + ammonia, N
Broken: C-N in CC(=O)NN1CCC(N)CC1 363.4, C-H in methane, C 438.0
Formed: C-C in CC(=O)NN1CCC(C)CC1 375.8, N-H in ammonia, N 448.6
ΔH = 801.4 - 824.4 = -23.0 kJ/mol

CC(=O)NN1CCC(O)CC1 + ammonia, N -> methylamine, CN + O=CNN1CCC(O)CC1
Broken: C-C in CC(=O)NN1CCC(O)CC1 366.1, N-H in ammonia, N 448.6
Formed: C-N in methylamine, CN 352.4, C-H in O=CNN1CCC(O)CC1 390.5
ΔH = 814.7 - 742.9 = 71.8 kJ/mol